Bond lengths and angles, computed (gas phase, atoms numbered as in the SMILES, hydrogens last):

O/N=C/[C@@H]1CC[C@H]2CC[C@@H](/C=N/c3csnn3)C[C@@H]2C1

{"bond": "O1-N2", "length_angstrom": 1.407}
{"bond": "N2=C3", "length_angstrom": 1.273}
{"bond": "C3-C4", "length_angstrom": 1.492}
{"bond": "C4-C5", "length_angstrom": 1.531}
{"bond": "C5-C6", "length_angstrom": 1.524}
{"bond": "C6-C7", "length_angstrom": 1.524}
{"bond": "C7-C8", "length_angstrom": 1.524}
{"bond": "C8-C9", "length_angstrom": 1.524}
{"bond": "C9-C10", "length_angstrom": 1.535}
{"bond": "C10-C11", "length_angstrom": 1.499}
{"bond": "C11=N12", "length_angstrom": 1.277}
{"bond": "N12-C13", "length_angstrom": 1.398}
{"bond": "C13:C14", "length_angstrom": 1.373}
{"bond": "C14:S15", "length_angstrom": 1.681}
{"bond": "S15:N16", "length_angstrom": 1.691}
{"bond": "N16:N17", "length_angstrom": 1.281}
{"bond": "C10-C18", "length_angstrom": 1.526}
{"bond": "C18-C19", "length_angstrom": 1.526}
{"bond": "C19-C20", "length_angstrom": 1.524}
{"bond": "C20-C4", "length_angstrom": 1.531}
{"bond": "C19-C7", "length_angstrom": 1.529}
{"bond": "N17:C13", "length_angstrom": 1.372}

{"angle": "O1-N2-C3", "value_degrees": 110.6}
{"angle": "N2-C3-C4", "value_degrees": 120.2}
{"angle": "C3-C4-C5", "value_degrees": 110.5}
{"angle": "C3-C4-C20", "value_degrees": 110.6}
{"angle": "C5-C4-C20", "value_degrees": 110.4}
{"angle": "C4-C5-C6", "value_degrees": 111.3}
{"angle": "C5-C6-C7", "value_degrees": 111.8}
{"angle": "C6-C7-C8", "value_degrees": 112.0}
{"angle": "C6-C7-C19", "value_degrees": 110.4}
{"angle": "C8-C7-C19", "value_degrees": 110.4}
{"angle": "C7-C8-C9", "value_degrees": 111.4}
{"angle": "C8-C9-C10", "value_degrees": 111.5}
{"angle": "C9-C10-C11", "value_degrees": 110.0}
{"angle": "C9-C10-C18", "value_degrees": 111.1}

O/N=C/[C@@H]1CC[C@H]2CCCO[C@@H]2C1

{"bond": "O1-N2", "length_angstrom": 1.406}
{"bond": "N2=C3", "length_angstrom": 1.272}
{"bond": "C3-C4", "length_angstrom": 1.492}
{"bond": "C4-C5", "length_angstrom": 1.532}
{"bond": "C5-C6", "length_angstrom": 1.524}
{"bond": "C6-C7", "length_angstrom": 1.523}
{"bond": "C7-C8", "length_angstrom": 1.523}
{"bond": "C8-C9", "length_angstrom": 1.525}
{"bond": "C9-C10", "length_angstrom": 1.519}
{"bond": "C10-O11", "length_angstrom": 1.418}
{"bond": "O11-C12", "length_angstrom": 1.417}
{"bond": "C12-C13", "length_angstrom": 1.514}
{"bond": "C13-C4", "length_angstrom": 1.531}
{"bond": "C12-C7", "length_angstrom": 1.524}

{"angle": "O1-N2-C3", "value_degrees": 110.6}
{"angle": "N2-C3-C4", "value_degrees": 120.0}
{"angle": "C3-C4-C5", "value_degrees": 110.6}
{"angle": "C3-C4-C13", "value_degrees": 110.5}
{"angle": "C5-C4-C13", "value_degrees": 110.5}
{"angle": "C4-C5-C6", "value_degrees": 111.2}
{"angle": "C5-C6-C7", "value_degrees": 111.4}
{"angle": "C6-C7-C8", "value_degrees": 113.1}
{"angle": "C6-C7-C12", "value_degrees": 109.8}
{"angle": "C8-C7-C12", "value_degrees": 109.5}
{"angle": "C7-C8-C9", "value_degrees": 110.1}
{"angle": "C8-C9-C10", "value_degrees": 110.0}
{"angle": "C9-C10-O11", "value_degrees": 111.7}
{"angle": "C10-O11-C12", "value_degrees": 111.5}

O/N=C/[C@@H]1CC[C@H]2CCCO[C@H]2CC[C@H]1CCc1ccccc1

{"bond": "O1-N2", "length_angstrom": 1.408}
{"bond": "N2=C3", "length_angstrom": 1.272}
{"bond": "C3-C4", "length_angstrom": 1.497}
{"bond": "C4-C5", "length_angstrom": 1.539}
{"bond": "C5-C6", "length_angstrom": 1.537}
{"bond": "C6-C7", "length_angstrom": 1.527}
{"bond": "C7-C8", "length_angstrom": 1.525}
{"bond": "C8-C9", "length_angstrom": 1.524}
{"bond": "C9-C10", "length_angstrom": 1.518}
{"bond": "C10-O11", "length_angstrom": 1.419}
{"bond": "O11-C12", "length_angstrom": 1.431}
{"bond": "C12-C13", "length_angstrom": 1.527}
{"bond": "C13-C14", "length_angstrom": 1.532}
{"bond": "C14-C15", "length_angstrom": 1.541}
{"bond": "C15-C16", "length_angstrom": 1.535}
{"bond": "C16-C17", "length_angstrom": 1.531}
{"bond": "C17-C18", "length_angstrom": 1.503}
{"bond": "C18:C19", "length_angstrom": 1.394}
{"bond": "C19:C20", "length_angstrom": 1.391}
{"bond": "C20:C21", "length_angstrom": 1.391}
{"bond": "C21:C22", "length_angstrom": 1.391}
{"bond": "C22:C23", "length_angstrom": 1.390}
{"bond": "C15-C4", "length_angstrom": 1.544}
{"bond": "C23:C18", "length_angstrom": 1.395}
{"bond": "C12-C7", "length_angstrom": 1.529}

{"angle": "O1-N2-C3", "value_degrees": 110.6}
{"angle": "N2-C3-C4", "value_degrees": 120.1}
{"angle": "C3-C4-C5", "value_degrees": 107.2}
{"angle": "C3-C4-C15", "value_degrees": 109.7}
{"angle": "C5-C4-C15", "value_degrees": 116.4}
{"angle": "C4-C5-C6", "value_degrees": 116.7}
{"angle": "C5-C6-C7", "value_degrees": 115.1}
{"angle": "C6-C7-C8", "value_degrees": 112.0}
{"angle": "C6-C7-C12", "value_degrees": 115.4}
{"angle": "C8-C7-C12", "value_degrees": 110.3}
{"angle": "C7-C8-C9", "value_degrees": 109.7}
{"angle": "C8-C9-C10", "value_degrees": 110.2}
{"angle": "C9-C10-O11", "value_degrees": 112.0}
{"angle": "C10-O11-C12", "value_degrees": 114.2}